**Electron affinities of radicals (calculated, isolated molecules, 298.15 K, from a machine-learned potential, ±0.5 kcal/mol)**

radical,anion,electron affinity (kcal/mol)
CS(=O)(=O)[C]1C=C(CC(=O)O)C1,CS(=O)(=O)[C-]1C=C(CC(=O)O)C1,45.0
[CH2]S(=O)(=O)C1C=C(CC(=O)O)C1,[CH2-]S(=O)(=O)C1C=C(CC(=O)O)C1,52.3
CS(=O)(=O)[C]1C=C(C(F)F)C1,CS(=O)(=O)[C-]1C=C(C(F)F)C1,54.3
[CH2]S(=O)(=O)C1C=C(C(F)F)C1,[CH2-]S(=O)(=O)C1C=C(C(F)F)C1,58.6
CS(=O)(=O)C1C=C([CH]C(=O)O)C1,CS(=O)(=O)C1C=C([CH-]C(=O)O)C1,59.7
CS(=O)(=O)C1C=C(CC([O])=O)C1,CS(=O)(=O)C1C=C(CC(=O)[O-])C1,96.0